# Computed bond lengths and angles (isolated molecules, atoms numbered as in the SMILES, hydrogens last)

## Br/C=C/[C@H]1C[C@H]1c1cccs1

bond: length (Å)
Br1-C2: 1.883
C2=C3: 1.330
C3-C4: 1.472
C4-C5: 1.508
C5-C6: 1.500
C6-C7: 1.480
C7:C8: 1.369
C8:C9: 1.421
C9:C10: 1.366
C10:S11: 1.711
C6-C4: 1.522
S11:C7: 1.722

angle: value (degrees)
Br1-C2-C3: 122.5
C2-C3-C4: 122.3
C3-C4-C5: 119.3
C3-C4-C6: 119.6
C5-C4-C6: 59.4
C4-C5-C6: 60.8
C5-C6-C7: 120.8
C5-C6-C4: 59.9
C7-C6-C4: 120.2
C6-C7-C8: 128.0
C6-C7-S11: 121.3
C8-C7-S11: 110.6
C7-C8-C9: 113.1
C8-C9-C10: 112.4

## Br/C=C/[C@H]1C[C@@H]1c1cccs1

bond: length (Å)
Br1-C2: 1.883
C2=C3: 1.329
C3-C4: 1.480
C4-C5: 1.499
C5-C6: 1.503
C6-C7: 1.477
C7:C8: 1.368
C8:C9: 1.423
C9:C10: 1.364
C10:S11: 1.713
C6-C4: 1.518
S11:C7: 1.724

angle: value (degrees)
Br1-C2-C3: 122.5
C2-C3-C4: 123.4
C3-C4-C5: 122.1
C3-C4-C6: 119.4
C5-C4-C6: 59.8
C4-C5-C6: 60.8
C5-C6-C7: 119.9
C5-C6-C4: 59.5
C7-C6-C4: 119.7
C6-C7-C8: 129.0
C6-C7-S11: 120.4
C8-C7-S11: 110.6
C7-C8-C9: 113.1
C8-C9-C10: 112.4

## C#C[C@H]1C[C@@H]1C=C

bond: length (Å)
C1#C2: 1.206
C2-C3: 1.437
C3-C4: 1.512
C4-C5: 1.493
C5-C6: 1.480
C6=C7: 1.333
C5-C3: 1.521

angle: value (degrees)
C1-C2-C3: 179.2
C2-C3-C4: 119.6
C2-C3-C5: 119.4
C4-C3-C5: 59.0
C3-C4-C5: 60.8
C4-C5-C6: 121.9
C4-C5-C3: 60.2
C6-C5-C3: 118.9
C5-C6-C7: 125.2

## C#C[C@H]1C[C@H]1/C=C\B(O)O

bond: length (Å)
C1#C2: 1.206
C2-C3: 1.438
C3-C4: 1.503
C4-C5: 1.506
C5-C6: 1.468
C6=C7: 1.345
C7-B8: 1.555
B8-O9: 1.365
B8-O10: 1.371
C5-C3: 1.528

angle: value (degrees)
C1-C2-C3: 180.0
C2-C3-C4: 119.6
C2-C3-C5: 120.3
C4-C3-C5: 59.6
C3-C4-C5: 61.0
C4-C5-C6: 118.6
C4-C5-C3: 59.4
C6-C5-C3: 118.9
C5-C6-C7: 126.4
C6-C7-B8: 128.2
C7-B8-O9: 122.1
C7-B8-O10: 121.4
O9-B8-O10: 116.5

## C#C[C@H]1C[C@@H]1/C=C/B(O)O

bond: length (Å)
C1#C2: 1.206
C2-C3: 1.437
C3-C4: 1.503
C4-C5: 1.505
C5-C6: 1.467
C6=C7: 1.341
C7-B8: 1.552
B8-O9: 1.370
B8-O10: 1.363
C5-C3: 1.524

angle: value (degrees)
C1-C2-C3: 179.2
C2-C3-C4: 119.6
C2-C3-C5: 118.5
C4-C3-C5: 59.6
C3-C4-C5: 60.9
C4-C5-C6: 119.3
C4-C5-C3: 59.5
C6-C5-C3: 118.1
C5-C6-C7: 125.1
C6-C7-B8: 122.0
C7-B8-O9: 123.2
C7-B8-O10: 119.3
O9-B8-O10: 117.5